# Geometry, calculated (gas phase, Å, at the energy minimum)

19
C5H7F3N2O2
F -0.607 0.497 2.598
N -0.299 -1.226 1.085
H -1.868 -0.981 -2.913
H 1.460 0.662 -0.882
O -1.124 -0.906 -1.067
C 0.344 -0.350 1.995
H 1.495 1.297 1.610
C 0.065 -0.901 -0.263
F 0.223 2.760 0.201
C -0.909 -0.961 -2.392
H 0.769 -1.601 -0.709
N 1.258 0.403 1.204
H -0.264 -2.200 1.326
C -0.337 1.610 -0.266
O 0.166 -0.991 -2.921
C 0.691 0.493 -0.131
F -0.617 1.815 -1.578
H 0.818 -0.858 2.831
H -1.265 1.438 0.273
SMILES: O=CO[C@@H]1N[C@H](F)N[C@@H]1C(F)F